## Electron affinities of radicals, computed (gas phase, 298.15 K, machine-learned potential, ±1.9 kJ/mol)

{"radical": "[NH]Cc1cncc(F)c1", "anion": "[NH-]Cc1cncc(F)c1", "electron_affinity_kj_per_mol": 127.0}
{"radical": "[NH]C1CCSC(F)C1N", "anion": "[NH-]C1CCSC(F)C1N", "electron_affinity_kj_per_mol": 131.3}
{"radical": "[NH]C1C(N)CCSC1F", "anion": "[NH-]C1C(N)CCSC1F", "electron_affinity_kj_per_mol": 142.3}
{"radical": "C#CCC=N[NH]", "anion": "C#CCC=N[NH-]", "electron_affinity_kj_per_mol": 157.7}
{"radical": "C=CC1[N]C1CCO", "anion": "C=CC1[N-]C1CCO", "electron_affinity_kj_per_mol": 167.2}
{"radical": "C#CCC(=O)[CH]S", "anion": "C#CCC(=O)[CH-]S", "electron_affinity_kj_per_mol": 184.4}
{"radical": "C[C](CCO)C(=O)O", "anion": "C[C-](CCO)C(=O)O", "electron_affinity_kj_per_mol": 186.3}
{"radical": "[CH2]S(=O)C1CCC1F", "anion": "[CH2-]S(=O)C1CCC1F", "electron_affinity_kj_per_mol": 186.4}
{"radical": "CS(=O)[C]1CCC1F", "anion": "CS(=O)[C-]1CCC1F", "electron_affinity_kj_per_mol": 192.0}
{"radical": "[CH2]S(=O)C1CC1=O", "anion": "[CH2-]S(=O)C1CC1=O", "electron_affinity_kj_per_mol": 210.4}
{"radical": "C=CC1NC1CC[O]", "anion": "C=CC1NC1CC[O-]", "electron_affinity_kj_per_mol": 222.1}
{"radical": "C#C[CH]C(=O)CS", "anion": "C#C[CH-]C(=O)CS", "electron_affinity_kj_per_mol": 242.5}
{"radical": "[NH]c1onnc1CN", "anion": "[NH-]c1onnc1CN", "electron_affinity_kj_per_mol": 248.5}
{"radical": "C#CCC(=O)C[S]", "anion": "C#CCC(=O)C[S-]", "electron_affinity_kj_per_mol": 253.1}
{"radical": "[C]#CCC=NN", "anion": "[C-]#CCC=NN", "electron_affinity_kj_per_mol": 319.6}
{"radical": "CP(C)C=CC([O])=O", "anion": "CP(C)C=CC(=O)[O-]", "electron_affinity_kj_per_mol": 344.6}
{"radical": "[C]#CCC(=O)CS", "anion": "[C-]#CCC(=O)CS", "electron_affinity_kj_per_mol": 346.9}
{"radical": "CC(CCO)C([O])=O", "anion": "CC(CCO)C(=O)[O-]", "electron_affinity_kj_per_mol": 371.2}